Proton affinities of CC(C)(CC1CC1)S(C)(=O)=O, computed (gas phase, 298.15 K, ±0.02 eV)

ion formed	atom	proton affinity (eV)
CC(C)(CC1CC1)S(C)(=O)=[OH+]	O	8.924